**Tautomeric equilibria, calculated (isolated molecules, 298.15 K, from a machine-learned potential, ±2 kJ/mol)**

| tautomer A | tautomer B | ΔH (A to B) (kJ/mol) | ΔG (A to B) (kJ/mol) | B at equilibrium (%) |
| --- | --- | --- | --- | --- |
| Oc1ccc(S)cn1 | O=c1ccc(S)c[nH]1 | 3 | 4 | 18 |
| Oc1ccc(S)cn1 | OC1=NCC(=S)C=C1 | 91 | 92 | <1 |
| Oc1ccc(S)cn1 | O=C1C=CC(=S)CN1 | 59 | 59 | <1 |
| CC(=O)C1CC(=O)N(N(C)C)C1 | C=C(O)C1CC(=O)N(N(C)C)C1 | 44 | 48 | <1 |
| CC(=O)C1CC(=O)N(N(C)C)C1 | C=C(O)C1C=C(O)N(N(C)C)C1 | 136 | 141 | <1 |
| CC(=O)C1CC(=O)N(N(C)C)C1 | CC(O)=C1CC(=O)N(N(C)C)C1 | 36 | 37 | <1 |
| CC(=O)C1CC(=O)N(N(C)C)C1 | CC(O)=C1C=C(O)N(N(C)C)C1 | 119 | 122 | <1 |
| Cc1ccnc2cc(S)nc(S(C)(=O)=O)c12 | C=c1ccnc2c1=C(S(C)(=O)=O)NC(S)=C2 | 122 | 122 | <1 |
| Cc1ccnc2cc(S)nc(S(C)(=O)=O)c12 | C=C1C=CNc2cc(S)nc(S(C)(=O)=O)c21 | 59 | 59 | <1 |
| Cc1ccnc2cc(S)nc(S(C)(=O)=O)c12 | Cc1ccnc2c1C(S(C)(=O)=O)=NC(=S)C2 | 66 | 65 | <1 |
| Cc1ccnc2cc(S)nc(S(C)(=O)=O)c12 | C=C1CC=NC2=C1C(S(C)(=O)=O)=NC(=S)C2 | 186 | 184 | <1 |
| COCC1CCC(C(C)C)C1=O | COCC1=C(O)C(C(C)C)CC1 | 36 | 35 | <1 |
| COCC1CCC(C(C)C)C1=O | COCC1CCC(C(C)C)=C1O | 39 | 39 | <1 |
| O=C(O)C(Cc1ccc(Cl)cc1)B(O)O | OB(O)C(Cc1ccc(Cl)cc1)=C(O)O | 63 | 63 | <1 |
| O=C(O)N1CCC(CO)CC1=O | O=C(O)N1CCC(CO)C=C1O | 80 | 80 | <1 |